# Proton affinities, calculated (gas phase, 298.15 K, ±0.5 kcal/mol)

## CS(=O)(=O)CC(N)CBr

{"ion_formed": "CS(=O)(=O)CC([NH3+])CBr", "atom": "N", "proton_affinity_kcal_per_mol": 220.9}

## CS(=O)(=O)CC(N)CC(N)=O

{"ion_formed": "CS(=O)(=O)CC([NH3+])CC(N)=O", "atom": "N", "proton_affinity_kcal_per_mol": 230.5}
{"ion_formed": "CS(=O)(=O)CC(N)CC(N)=[OH+]", "atom": "O", "proton_affinity_kcal_per_mol": 225.5}